## Deprotonation enthalpies of OCN=Cc1ccco1 (calculated, isolated molecules, 298.15 K, ±2 kJ/mol)

ion formed,atom,deprotonation enthalpy (kJ/mol)
[O-]CN=Cc1ccco1,O,1511.3